## Computed acidities (isolated molecules, 298.15 K, ±0.5 kcal/mol)

### CC(=O)OCOc1cccc(Br)c1

| ion formed | atom | deprotonation enthalpy (kcal/mol) |
| --- | --- | --- |
| [CH2-]C(=O)OCOc1cccc(Br)c1 | C | 360.0 |

### O=C(OO)C1CC(F)CO1

| ion formed | atom | deprotonation enthalpy (kcal/mol) |
| --- | --- | --- |
| O=C(O[O-])C1CC(F)CO1 | O | 345.5 |
| O=C(OO)[C-]1CC(F)CO1 | C | 357.8 |